**Vibrations (calculated, isolated molecules, harmonic)**

C=CN1CC[C@H]2[C@@H](OC(=O)[C@@H]3CC[C@H](OC)N3C(C)(C)C)CN[C@H]21, C18H31N3O3:

Vibrational wavenumbers, cm⁻¹: 13, 41, 45, 57, 66, 73, 85, 98, 107, 124, 131, 170, 193, 210, 214, 219, 223, 240, 244, 260, 265, 292, 296, 308, 322, 348, 356, 395, 406, 421, 423, 438, 476, 493, 502, 551, 596, 598, 621, 650, 680, 707, 736, 768, 782, 799, 800, 803, 838, 861, 879, 902, 917, 923, 929, 934, 942, 956, 959, 961, 974, 980, 988, 992, 1009, 1025, 1038, 1045, 1049, 1053, 1080, 1091, 1096, 1102, 1108, 1126, 1154, 1182, 1185, 1190, 1218, 1219, 1228, 1235, 1240, 1258, 1259, 1274, 1280, 1292, 1296, 1307, 1317, 1323, 1324, 1333, 1336, 1344, 1346, 1349, 1362, 1375, 1379, 1386, 1393, 1394, 1405, 1407, 1414, 1429, 1467, 1471, 1474, 1483, 1484, 1487, 1489, 1494, 1496, 1498, 1506, 1509, 1513, 1516, 1525, 1539, 1679, 1779, 2988, 3012, 3016, 3021, 3029, 3038, 3039, 3044, 3044, 3044, 3051, 3062, 3064, 3080, 3088, 3105, 3106, 3114, 3118, 3119, 3120, 3122, 3124, 3127, 3135, 3136, 3141, 3164, 3174, 3260, 3473
Zero-point energy: 305.1 kcal/mol
Entropy at 298.15 K (vibrations below 60 cm^-1 counted as 60): 680.6 J/(mol K)
Rotational constants (GHz): 0.330, 0.217, 0.183

C=CN1CC[C@H]2CC[C@H](/N=N/c3ncncc3O)C[C@@H]21, C14H19N5O:

Vibrational wavenumbers, cm⁻¹: 15, 34, 45, 83, 90, 105, 143, 178, 184, 194, 206, 248, 269, 315, 335, 356, 371, 397, 425, 452, 480, 490, 520, 526, 576, 612, 616, 621, 627, 692, 699, 790, 792, 805, 810, 811, 845, 873, 889, 908, 931, 933, 952, 983, 984, 988, 998, 1013, 1046, 1060, 1084, 1112, 1133, 1144, 1151, 1159, 1170, 1178, 1212, 1229, 1239, 1255, 1261, 1279, 1290, 1299, 1307, 1311, 1324, 1332, 1341, 1349, 1354, 1374, 1379, 1384, 1395, 1401, 1415, 1422, 1442, 1472, 1490, 1497, 1503, 1506, 1507, 1534, 1555, 1616, 1630, 1680, 2910, 3006, 3010, 3029, 3032, 3038, 3045, 3052, 3063, 3084, 3090, 3094, 3116, 3170, 3179, 3182, 3206, 3266, 3395
Zero-point energy: 205.9 kcal/mol
Entropy at 298.15 K (vibrations below 60 cm^-1 counted as 60): 556.0 J/(mol K)
Rotational constants (GHz): 0.822, 0.136, 0.127